Isomers (calculated, isolated molecules, 298.15 K)

**C10H10FNO (±1 kJ/mol)**

isomer,enthalpy above the lowest of these (kJ/mol)
CO/C=C\C=N/c1ccc(F)cc1,21
CO/C=C\C=N\c1ccc(F)cc1,10
CO/C=C/C=N\c1ccc(F)cc1,9
CO/C=C/C=N/c1ccc(F)cc1,0

**C8H12FNO (±0.9 kJ/mol)**

isomer,enthalpy above the lowest of these (kJ/mol)
CC#CC/N=C(/CCF)OC,17
CC#CC/N=C(\CCF)OC,0

**C6H8FNO2 (±1.9 kJ/mol)**

isomer,enthalpy above the lowest of these (kJ/mol)
O=C(C[C@H]1CO1)/N=C/CF,264
N#CC[C@H](O)CC(=O)CF,124
CC(=O)C[C@](O)(C#N)CF,123
COC(=O)[C@H](C#N)CCF,104
N#CC[C@H](F)CCC(=O)O,32
CC(=O)N1C[C@H](F)CC1=O,0

**C10H14N2O (±1 kJ/mol)**

isomer,enthalpy above the lowest of these (kJ/mol)
NC/C(CCc1ccccc1)=N\O,5
NC/C(CCc1ccccc1)=N/O,0

**C5H12BClO2S2Si (±0.9 kJ/mol)**

isomer,enthalpy above the lowest of these (kJ/mol)
C[Si](C)([C@H](Cl)B(O)O)[C@]1(S)CS1,9
C[Si](C)([C@H](Cl)B(O)O)[C@@]1(S)CS1,0

**C14H21ClFN3O4 (±1.4 kJ/mol)**

isomer,enthalpy above the lowest of these (kJ/mol)
COCN([C@H](O)c1c[nH]c(F)c1OC)[C@@]1(Cl)C[C@@H](NC(C)=O)C1,2
COCN([C@H](O)c1c[nH]c(F)c1OC)[C@@]1(Cl)C[C@H](NC(C)=O)C1,0